A distorted molecule, computed positions (Å) and forces (kJ/mol/Å, ±0.9). Atoms in the order of the SMILES, hydrogens last

C=CCC[C@@H](C=O)CC(=O)O:

Energy above the relaxed shape: 23.4 kJ/mol

atom x y z Fx Fy Fz
C1 -1.936 2.166 0.935 -0.8 2.2 1.1
C2 -1.688 0.953 1.429 0.4 -2.4 0.7
C3 -1.601 -0.293 0.606 2.7 3.3 -4.8
C4 -0.227 -0.963 0.705 -2.0 -1.5 3.3
C5 0.920 -0.045 0.257 2.2 3.8 3.1
C6 2.224 -0.717 0.571 -5.1 0.1 1.2
O7 3.052 -1.052 -0.250 -6.8 -5.4 -13.1
C8 0.813 0.425 -1.196 13.0 -11.3 -1.4
C9 0.455 -0.681 -2.171 -105.2 16.6 -42.0
O10 -0.620 -0.763 -2.703 -76.8 51.1 6.2
O11 1.337 -1.609 -2.461 388.8 38.2 227.8
H12 -2.111 2.312 -0.124 -0.1 -0.1 0.5
H13 -1.990 3.036 1.574 0.3 -1.2 -1.4
H14 -1.525 0.843 2.498 -0.1 0.3 -1.1
H15 -1.830 -0.072 -0.437 0.7 -1.2 2.2
H16 -2.347 -1.012 0.950 -1.4 -1.4 0.5
H17 -0.224 -1.871 0.098 -0.2 0.2 -0.6
H18 -0.048 -1.272 1.739 0.2 0.8 -0.6
H19 0.890 0.845 0.898 -0.1 -1.9 -0.6
H20 2.405 -0.917 1.641 1.9 1.3 -2.7
H21 0.032 1.177 -1.273 1.5 -5.1 -2.2
H22 1.759 0.879 -1.497 0.7 1.4 0.5
H23 2.185 -1.389 -1.847 -213.7 -87.5 -176.5